Tautomeric equilibria, computed (isolated molecules, 298.15 K, machine-learned potential, ±0.013 eV):

tautomer A: tautomer B | ΔH (A to B) (eV) | ΔG (A to B) (eV)
- OC(Cl)=CBr: O=C(Cl)CBr | -0.669 | -0.691
- OC(Cl)=CC1CO1: O=C(Cl)CC1CO1 | -0.630 | -0.672
- OC(Cl)=CCCl: O=C(Cl)CCCl | -0.798 | -0.786
- OC(Cl)=CCF: O=C(Cl)CCF | -0.809 | -0.832
- OCC=C(O)Cl: O=C(Cl)CCO | -0.903 | -0.864
- OC(Cl)=CS: O=C(Cl)CS | -0.620 | -0.646
- OC(Cl)C=S: O=C(Cl)CS | -0.742 | -0.773
- C#CC=C(O)CBr: C#CCC(=O)CBr | -0.101 | -0.114
- C#CCC(O)=CBr: C#CCC(=O)CBr | -0.285 | -0.303
- C#CC=C(O)CC(C)C: C#CCC(=O)CC(C)C | -0.110 | -0.125
- C#CCC(O)=CC(C)C: C#CCC(=O)CC(C)C | -0.456 | -0.461